Effects of one substituent, computed (gas phase, 298.15 K, ±2 kJ/mol):

Addition of hydrogen cyanide to the carbonyl group with C#N

substituent	molecule	product	reaction enthalpy (kJ/mol)
ethynyl	C#CC(O)C(=O)C[N+](=O)[O-]	C#CC(O)C(O)(C#N)C[N+](=O)[O-]	-61.0
4-methoxyphenyl	COc1ccc(C(O)C(=O)C[N+](=O)[O-])cc1	COc1ccc(C(O)C(O)(C#N)C[N+](=O)[O-])cc1	-58.7
cyanomethyl	N#CCC(O)C(=O)C[N+](=O)[O-]	N#CCC(O)C(O)(C#N)C[N+](=O)[O-]	-57.0
H	O=C(CO)C[N+](=O)[O-]	N#CC(O)(CO)C[N+](=O)[O-]	-55.4
isopropenyl	C=C(C)C(O)C(=O)C[N+](=O)[O-]	C=C(C)C(O)C(O)(C#N)C[N+](=O)[O-]	-52.2

Bond dissociation enthalpy

substituent	molecule	product	bond dissociation enthalpy (kJ/mol)
methyl	Cc1cccc(OCCl)c1	Cc1[c]c(OCCl)ccc1 + [H]	471.6
amino	Nc1cccc(OCCl)c1	Nc1[c]c(OCCl)ccc1 + [H]	475.1
hydroxy	Oc1cccc(OCCl)c1	Oc1[c]c(OCCl)ccc1 + [H]	476.9
carboxy	O=C(O)c1cccc(OCCl)c1	O=C(O)c1[c]c(OCCl)ccc1 + [H]	477.6
trifluoromethyl	FC(F)(F)c1cccc(OCCl)c1	FC(F)(F)c1[c]c(OCCl)ccc1 + [H]	478.6

Proton affinity

substituent	molecule	product	proton affinity (kJ/mol)
4-nitrophenyl	CS(=O)(=O)C(=C=O)Cc1ccc([N+](=O)[O-])cc1	CS(=O)(=O)C(=C=[OH+])Cc1ccc([N+](=O)[O-])cc1	645.2
4-chlorophenyl	CS(=O)(=O)C(=C=O)Cc1ccc(Cl)cc1	CS(=O)(=O)C(=C=[OH+])Cc1ccc(Cl)cc1	666.9
cyclobutyl	CS(=O)(=O)C(=C=O)CC1CCC1	CS(=O)(=O)C(=C=[OH+])CC1CCC1	672.3
cyclopropyl	CS(=O)(=O)C(=C=O)CC1CC1	CS(=O)(=O)C(=C=[OH+])CC1CC1	673.1
4-methylphenyl	Cc1ccc(CC(=C=O)S(C)(=O)=O)cc1	Cc1ccc(CC(=C=[OH+])S(C)(=O)=O)cc1	675.7